Conformers (computed, gas phase, atoms numbered as in the SMILES, hydrogens last, ±0.4 kJ/mol)

CCOc1ocnc1[Si@@](CNOCN)(CC(=O)O)CC(F)F

| conformer | shape | energy above the lowest (kJ/mol) |
| --- | --- | --- |
| 1 | C1-C2-O3-C4 -165°; C2-O3-C4-O5 -44°; N7-C8-Si9-C10 7°; C8-Si9-C10-N11 90°; Si9-C10-N11-O12 -156° | 0.0 |
| 2 | C1-C2-O3-C4 61°; C2-O3-C4-O5 47°; N7-C8-Si9-C10 39°; C8-Si9-C10-N11 40°; Si9-C10-N11-O12 49° | 7.7 |
| 3 | C1-C2-O3-C4 178°; C2-O3-C4-O5 67°; N7-C8-Si9-C10 56°; C8-Si9-C10-N11 170°; Si9-C10-N11-O12 78° | 11.1 |
| 4 | C1-C2-O3-C4 67°; C2-O3-C4-O5 53°; N7-C8-Si9-C10 -102°; C8-Si9-C10-N11 -173°; Si9-C10-N11-O12 176°; hydrogen bond N11-H···O17 2.14 Å | 11.8 |
| 5 | C1-C2-O3-C4 63°; C2-O3-C4-O5 49°; N7-C8-Si9-C10 166°; C8-Si9-C10-N11 61°; Si9-C10-N11-O12 174° | 16.0 |

O=S(=O)(O)O[C@@H]1CCC[C@@H](O)C1

| conformer | shape | energy above the lowest (kJ/mol) |
| --- | --- | --- |
| 1 | O1-S2-O4-H13 163°; O1-S2-O5-C6 40°; S2-O5-C6-C7 -96°; C9-C10-O11-H22 -58°; O5 on C6 equatorial; O11 on C10 axial | 0.0 |
| 2 | O1-S2-O4-H13 163°; O1-S2-O5-C6 39°; S2-O5-C6-C7 -99°; C9-C10-O11-H22 -61°; O5 on C6 axial; O11 on C10 equatorial | 0.4 |
| 3 | O1-S2-O4-H13 118°; O1-S2-O5-C6 -175°; S2-O5-C6-C7 -141°; C9-C10-O11-H22 -179°; O5 on C6 equatorial; O11 on C10 axial | 2.8 |
| 4 | O1-S2-O4-H13 29°; O1-S2-O5-C6 175°; S2-O5-C6-C7 -98°; C9-C10-O11-H22 56°; O5 on C6 axial; O11 on C10 equatorial | 2.9 |
| 5 | O1-S2-O4-H13 -28°; O1-S2-O5-C6 -175°; S2-O5-C6-C7 -141°; C9-C10-O11-H22 61°; O5 on C6 axial; O11 on C10 equatorial | 4.4 |